Computed electron affinities of radicals (gas phase, 298.15 K, ±0.5 kcal/mol)

radical: anion, electron affinity (kcal/mol)
[CH2]C(=O)Oc1ccn[nH]1: [CH2-]C(=O)Oc1ccn[nH]1, 59.4
CC(=O)OC1=CC=N[N]1: CC(=O)Oc1ccn[n-]1, 73.1
[NH]c1nc(C(F)(F)F)co1: [NH-]c1nc(C(F)(F)F)co1, 59.3
Cc1nn([Si](C)(C)C[N]N)nc1NC(=O)Nc1cncnc1: Cc1nn([Si](C)(C)C[N-]N)nc1NC(=O)Nc1cncnc1, 31.8
Cc1nn([Si](C)(C)CNN)nc1[N]C(=O)Nc1cncnc1: Cc1nn([Si](C)(C)CNN)nc1[N-]C(=O)Nc1cncnc1, 74.4
Cc1nn([Si](C)(C)CNN)nc1NC(=O)[N]c1cncnc1: Cc1nn([Si](C)(C)CNN)nc1NC(=O)[N-]c1cncnc1, 77.7
[NH]C(=O)c1nc(O)c[nH]1: [NH-]C(=O)c1nc(O)c[nH]1, 74.9
NC(=O)c1nc([O])c[nH]1: NC(=O)c1nc([O-])c[nH]1, 48.8
NC(=O)C1=NC(O)=C[N]1: NC(=O)c1nc(O)c[n-]1, 65.2
C1CC2C[N]SC2CS1: C1CC2C[N-]SC2CS1, 20.2
[CH2]C(=O)NCC(C)CN(C)C: [CH2-]C(=O)NCC(C)CN(C)C, 33.5
CC(=O)[N]CC(C)CN(C)C: CC(=O)[N-]CC(C)CN(C)C, 62.4